Bond dissociation enthalpies, computed (isolated molecules, 298.15 K, ±0.4 kcal/mol):

**CC(C)(C)CCl**

bond	radicals formed	bond dissociation enthalpy (kcal/mol)
C-C	[CH3] (methyl radical) + C[C](C)CCl	85.6
C-Cl	[CH2]C(C)(C)C + [Cl] (chlorine atom)	86.1
C-C	C[C](C)C (tert-butyl radical) + [CH2]Cl	86.7
C-H	CC(C)(C)[CH]Cl + [H] (hydrogen atom)	98.3
C-H	[CH2]C(C)(C)CCl + [H] (hydrogen atom)	102.2

**CC(C)CCl**

bond	radicals formed	bond dissociation enthalpy (kcal/mol)
C-Cl	[CH2]C(C)C + [Cl] (chlorine atom)	85.5
C-C	[CH3] (methyl radical) + C[CH]CCl	87.5
C-C	C[CH]C (isopropyl radical) + [CH2]Cl	87.5
C-H	C[C](C)CCl + [H] (hydrogen atom)	94.9
C-H	CC(C)[CH]Cl + [H] (hydrogen atom)	97.9
C-H	[CH2]C(C)CCl + [H] (hydrogen atom)	101.9

**CCl (chloromethane)**

bond	radicals formed	bond dissociation enthalpy (kcal/mol)
C-Cl	[CH3] (methyl radical) + [Cl] (chlorine atom)	83.6
C-H	[CH2]Cl + [H] (hydrogen atom)	99.1

**C[Si](C)(C)CCl**

bond	radicals formed	bond dissociation enthalpy (kcal/mol)
C-Cl	[CH2][Si](C)(C)C + [Cl] (chlorine atom)	81.8
C-Si	C[Si](C)C + [CH2]Cl	89.0
C-Si	[CH3] (methyl radical) + C[Si](C)CCl	92.5
C-H	C[Si](C)(C)[CH]Cl + [H] (hydrogen atom)	94.5
C-H	[CH2][Si](C)(C)CCl + [H] (hydrogen atom)	101.1